**Bonds broken and formed, calculated (isolated molecules, 298.15 K, bond dissociation enthalpies in kJ/mol, from a machine-learned potential, ±2 kJ/mol)**

COC(=O)N1CCCC1=O + C → CN1CCCC1=O + COC=O: ΔH 53.3 kJ/mol
  broken: N-C in COC(=O)N1CCCC1=O 423.9, C-H in C 438.0
  formed: N-C in CN1CCCC1=O 392.7, C-H in COC=O 415.9